Bond lengths and angles (computed, isolated molecules, atoms numbered as in the SMILES, hydrogens last):

O=C(O)c1cncc(S)c1:

bond,length (Å)
O1=C2,1.204
C2-O3,1.346
C2-C4,1.483
C4:C5,1.392
C5:N6,1.334
N6:C7,1.330
C7:C8,1.399
C8-S9,1.759
C8:C10,1.388
C10:C4,1.390
O3-H11,0.965
C5-H12,1.080
C7-H13,1.084
S9-H14,1.337
C10-H15,1.082

angle,value (degrees)
O1-C2-O3,122.9
O1-C2-C4,124.4
O3-C2-C4,112.8
C2-C4-C5,122.5
C2-C4-C10,118.3
C5-C4-C10,119.3
C4-C5-N6,122.6
C5-N6-C7,117.8
N6-C7-C8,123.9
C7-C8-S9,122.9
C7-C8-C10,117.9
S9-C8-C10,119.2
C8-C10-C4,118.5

C#CCCNC(=O)CCCO:

bond,length (Å)
C1#C2,1.207
C2-C3,1.463
C3-C4,1.532
C4-N5,1.444
N5-C6,1.362
C6=O7,1.221
C6-C8,1.511
C8-C9,1.531
C9-C10,1.515
C10-O11,1.425
C1-H12,1.062
C3-H13,1.090
C3-H14,1.091
C4-H15,1.087
C4-H16,1.088
N5-H17,1.006
C8-H18,1.088
C8-H19,1.088
C9-H20,1.090
C9-H21,1.090
C10-H22,1.092
C10-H23,1.094
O11-H24,0.961

angle,value (degrees)
C1-C2-C3,178.4
C2-C3-C4,112.3
C3-C4-N5,112.7
C4-N5-C6,120.4
N5-C6-O7,122.3
N5-C6-C8,114.9
O7-C6-C8,122.8
C6-C8-C9,110.7
C8-C9-C10,112.7
C9-C10-O11,109.1

COc1ccc(C(=O)COC(F)(F)F)cc1:

bond,length (Å)
C1-O2,1.417
O2-C3,1.352
C3:C4,1.393
C4:C5,1.392
C5:C6,1.392
C6-C7,1.478
C7=O8,1.215
C7-C9,1.528
C9-O10,1.434
O10-C11,1.342
C11-F12,1.336
C11-F13,1.336
C11-F14,1.320
C6:C15,1.402
C15:C16,1.377
C16:C3,1.401
C1-H17,1.091
C1-H18,1.084
C1-H19,1.091
C4-H20,1.078
C5-H21,1.080
C9-H22,1.088
C9-H23,1.087
C15-H24,1.080
C16-H25,1.080

angle,value (degrees)
C1-O2-C3,117.3
O2-C3-C4,124.4
O2-C3-C16,115.6
C4-C3-C16,120.1
C3-C4-C5,119.4
C4-C5-C6,120.9
C5-C6-C7,123.0
C5-C6-C15,118.9
C7-C6-C15,118.0
C6-C7-O8,122.2
C6-C7-C9,120.4
O8-C7-C9,117.3
C7-C9-O10,115.1
C9-O10-C11,114.9

COC(=O)C/N=C\c1ccc([N+](=O)[O-])cc1:

bond,length (Å)
C1-O2,1.434
O2-C3,1.337
C3=O4,1.204
C3-C5,1.513
C5-N6,1.449
N6=C7,1.272
C7-C8,1.486
C8:C9,1.397
C9:C10,1.389
C10:C11,1.385
C11-N12,1.470
N12=O13,1.222
N12-O14,1.222
C11:C15,1.386
C15:C16,1.387
C16:C8,1.398
C1-H17,1.083
C1-H18,1.087
C1-H19,1.086
C5-H20,1.087
C5-H21,1.096
C7-H22,1.089
C9-H23,1.081
C10-H24,1.078
C15-H25,1.078
C16-H26,1.082

angle,value (degrees)
C1-O2-C3,114.4
O2-C3-O4,124.0
O2-C3-C5,111.2
O4-C3-C5,124.8
C3-C5-N6,110.6
C5-N6-C7,120.4
N6-C7-C8,129.3
C7-C8-C9,122.1
C7-C8-C16,118.2
C9-C8-C16,119.6
C8-C9-C10,120.2
C9-C10-C11,118.7
C10-C11-N12,118.8
C10-C11-C15,122.5

c1ccc(-c2cc(C3CC3)no2)cc1:

bond,length (Å)
C1:C2,1.392
C2:C3,1.388
C3:C4,1.397
C4-C5,1.460
C5:C6,1.360
C6:C7,1.423
C7-C8,1.469
C8-C9,1.507
C9-C10,1.497
C7:N11,1.311
N11:O12,1.395
C4:C13,1.397
C13:C14,1.389
C14:C1,1.390
O12:C5,1.345
C10-C8,1.507
C1-H15,1.081
C2-H16,1.081
C3-H17,1.081
C6-H18,1.075
C8-H19,1.079
C9-H20,1.079
C9-H21,1.080
C10-H22,1.079
C10-H23,1.080
C13-H24,1.080
C14-H25,1.081

angle,value (degrees)
C2-C1-C14,119.8
C1-C2-C3,120.2
C2-C3-C4,120.3
C3-C4-C5,120.2
C3-C4-C13,119.4
C5-C4-C13,120.4
C4-C5-C6,133.4
C4-C5-O12,117.0
C6-C5-O12,109.6
C5-C6-C7,104.0
C6-C7-C8,128.9
C6-C7-N11,111.4
C8-C7-N11,119.6
C7-C8-C9,119.3

C=C[C@H](OC/C=C/[C@H]1CO1)C(=C)C:

bond,length (Å)
C1=C2,1.332
C2-C3,1.502
C3-O4,1.431
O4-C5,1.412
C5-C6,1.499
C6=C7,1.331
C7-C8,1.479
C8-C9,1.468
C9-O10,1.429
C3-C11,1.506
C11=C12,1.334
C11-C13,1.498
O10-C8,1.426
C1-H14,1.083
C1-H15,1.080
C2-H16,1.084
C3-H17,1.094
C5-H18,1.096
C5-H19,1.092
C6-H20,1.085
C7-H21,1.084
C8-H22,1.085
C9-H23,1.082
C9-H24,1.083
C12-H25,1.081
C12-H26,1.082
C13-H27,1.091
C13-H28,1.089
C13-H29,1.088

angle,value (degrees)
C1-C2-C3,123.2
C2-C3-O4,109.9
C2-C3-C11,112.6
O4-C3-C11,106.8
C3-O4-C5,112.9
O4-C5-C6,113.4
C5-C6-C7,124.3
C6-C7-C8,123.1
C7-C8-C9,121.4
C7-C8-O10,116.9
C9-C8-O10,59.1
C8-C9-O10,59.0
C9-O10-C8,61.9
C3-C11-C12,120.1